Enthalpies of homolysis, computed (isolated molecules, 298.15 K, ±0.4 kcal/mol)

NC1CCN=N1:

bond,radicals formed,enthalpy of homolysis (kcal/mol)
C-H,N[C]1CCN=N1 + [H] (hydrogen atom),75.2
C-N,[NH2] (amino radical) + [CH]1CCN=N1,75.7
C-H,NC1C[CH]N=N1 + [H] (hydrogen atom),86.8
C-H,NC1[CH]CN=N1 + [H] (hydrogen atom),99.2
N-H,[NH]C1CCN=N1 + [H] (hydrogen atom),101.9

NCC1CCN=N1:

bond,radicals formed,enthalpy of homolysis (kcal/mol)
C-C,[CH2]N + [CH]1CCN=N1,70.6
C-H,NC[C]1CCN=N1 + [H] (hydrogen atom),84.6
C-H,NCC1C[CH]N=N1 + [H] (hydrogen atom),85.7
C-N,[NH2] (amino radical) + [CH2]C1CCN=N1,87.5
C-H,N[CH]C1CCN=N1 + [H] (hydrogen atom),92.1
C-H,NCC1[CH]CN=N1 + [H] (hydrogen atom),99.2
N-H,[NH]CC1CCN=N1 + [H] (hydrogen atom),100.7

OB(O)C1CCN=N1:

bond,radicals formed,enthalpy of homolysis (kcal/mol)
C-H,OB(O)[C]1CCN=N1 + [H] (hydrogen atom),80.6
C-H,OB(O)C1C[CH]N=N1 + [H] (hydrogen atom),84.8
C-B,O[B]O + [CH]1CCN=N1,90.2
C-H,OB(O)C1[CH]CN=N1 + [H] (hydrogen atom),97.5
O-H,[O]B(O)C1CCN=N1 + [H] (hydrogen atom),115.7
B-O,[OH] (hydroxyl radical) + O[B]C1CCN=N1,151.0

OCCC1CCN=N1:

bond,radicals formed,enthalpy of homolysis (kcal/mol)
C-C,[CH2]CO + [CH]1CCN=N1,78.6
C-H,OCC[C]1CCN=N1 + [H] (hydrogen atom),82.0
C-H,OCCC1C[CH]N=N1 + [H] (hydrogen atom),85.8
C-C,[CH2]O + [CH2]C1CCN=N1,88.9
C-H,O[CH]CC1CCN=N1 + [H] (hydrogen atom),93.4
C-O,[OH] (hydroxyl radical) + [CH2]CC1CCN=N1,96.3
C-H,OCCC1[CH]CN=N1 + [H] (hydrogen atom),98.7
C-H,OC[CH]C1CCN=N1 + [H] (hydrogen atom),100.1
O-H,[O]CCC1CCN=N1 + [H] (hydrogen atom),107.3